Deprotonation enthalpies of CCC=NCOC(C)=O, calculated (isolated molecules, 298.15 K, ±0.02 eV)

| ion formed | atom | deprotonation enthalpy (eV) |
| --- | --- | --- |
| [CH2-]C(=O)OCN=CCC | C | 15.859 |